**Electron affinities of radicals, computed (gas phase, 298.15 K, ±0.02 eV)**

radical	anion	electron affinity (eV)
CCC(C)(C)CC[NH]	CCC(C)(C)CC[NH-]	0.832
CCCC(C)(C)C[NH]	CCCC(C)(C)C[NH-]	0.842
CCC(C)(C)[CH]C(N)=O	CCC(C)(C)[CH-]C(N)=O	1.603
[CH2]C(=O)C(C)(C)CCC	[CH2-]C(=O)C(C)(C)CCC	1.937
CCC(C)(C)C[S]	CCC(C)(C)C[S-]	2.097
CCC(C)(C)CC([NH])=O	CCC(C)(C)CC([NH-])=O	2.924
CCCC(C)(C)C([O])=O	CCCC(C)(C)C(=O)[O-]	3.418